**Calculated enthalpies of isomers (gas phase, 298.15 K, ±0.012 eV)**

C10H13FO2

isomer                           ΔH relative to the lowest isomer listed (eV)
Cc1ccc(C[C@@H](O)[C@@H](O)F)cc1  0.006
Cc1ccc(C[C@@H](O)[C@H](O)F)cc1   0.000

C4H11N3

isomer      ΔH relative to the lowest isomer listed (eV)
NC/C=N/CCN  0.106
NCC/C=N/CN  0.000